Reaction enthalpies from bond strengths (computed, isolated molecules, 298.15 K, bond dissociation enthalpies in kJ/mol, ±1.9 kJ/mol)

CC(C)(Cl)CC=O + hydrogen sulfide (S) → O=CCS + CC(C)Cl; broken C-C in CC(C)(Cl)CC=O 332, S-H in hydrogen sulfide (S) 380; formed C-S in O=CCS 281, C-H in CC(C)Cl 403; ΔH 712 - 684 = 28 kJ/mol